Conformers of CN(C)[C@H]1CC[C@H](F)C[C@H]1c1ccccc1, calculated (isolated molecules, atoms numbered as in the SMILES, hydrogens last, ±0.1 kcal/mol)

conformer: shape | ΔE (kcal/mol)
1: C1-N2-C4-C5 52°; C9-C10-C11-C12 9°; N2 on C4 axial; F8 on C7 axial; C11 on C10 equatorial | 0.00
2: C1-N2-C4-C5 69°; C9-C10-C11-C12 126°; N2 on C4 equatorial; F8 on C7 equatorial; C11 on C10 axial | 0.66
3: C1-N2-C4-C5 63°; C9-C10-C11-C12 118°; N2 on C4 equatorial; F8 on C7 equatorial; C11 on C10 axial | 0.70
4: C1-N2-C4-C5 170°; C9-C10-C11-C12 64°; N2 on C4 equatorial; F8 on C7 equatorial; C11 on C10 axial | 2.19